Computed reaction enthalpies from bond strengths (gas phase, 298.15 K, bond dissociation enthalpies in kcal/mol, machine-learned potential, ±0.5 kcal/mol)

CC(C)C(N)C(=O)NCO + hydrogen bromide (Br) -> CC(C)C(N)C(=O)NCBr + water (O)
Broken: C-O in CC(C)C(N)C(=O)NCO 92.3, Br-H in hydrogen bromide (Br) 87.2
Formed: C-Br in CC(C)C(N)C(=O)NCBr 64.4, O-H in water (O) 118.6
ΔH = 179.5 - 183.0 = -3.5 kcal/mol